Bond dissociation enthalpies, computed (gas phase, 298.15 K, ±2 kJ/mol)

CCCC(=O)N=CCO

bond	radicals formed	bond dissociation enthalpy (kJ/mol)
C-C	[CH2]CC + O=[C]N=CCO	311.3
C-H	CCCC(=O)N=C[CH]O + hydrogen atom, [H]	319.0
C-N	CCC[C]=O + [N]=CCO	331.7
C-O	[CH2]C=NC(=O)CCC + hydroxyl radical, [OH]	351.5
C-C	ethyl radical, [CH2]C + [CH2]C(=O)N=CCO	351.8
C-C	methyl radical, [CH3] + [CH2]CC(=O)N=CCO	374.9
C-C	[CH]=NC(=O)CCC + [CH2]O	376.8
C-H	CC[CH]C(=O)N=CCO + hydrogen atom, [H]	385.6
C-H	C[CH]CC(=O)N=CCO + hydrogen atom, [H]	415.2
C-H	CCCC(=O)N=[C]CO + hydrogen atom, [H]	417.6
C-H	[CH2]CCC(=O)N=CCO + hydrogen atom, [H]	425.0
O-H	CCCC(=O)N=CC[O] + hydrogen atom, [H]	454.9

C1CSC23CNCC2CC3C1

bond	radicals formed	bond dissociation enthalpy (kJ/mol)
C-H	[CH]1NCC23SCCCC2CC13 + hydrogen atom, [H]	378.6
C-H	[CH]1CCC2CC3CNCC23S1 + hydrogen atom, [H]	379.9
C-H	[CH]1NCC2CC3CCCSC132 + hydrogen atom, [H]	384.6
N-H	C1CSC23C[N]CC2CC3C1 + hydrogen atom, [H]	387.6
C-H	C1CSC23CNCC2C[C]3C1 + hydrogen atom, [H]	400.5
C-H	[CH]1CCSC23CNCC2CC13 + hydrogen atom, [H]	401.8
C-H	[CH]1CSC23CNCC2CC3C1 + hydrogen atom, [H]	401.9
C-H	[CH]1C2CCCSC23CNCC13 + hydrogen atom, [H]	419.4
C-H	C1CSC23CNC[C]2CC3C1 + hydrogen atom, [H]	431.1

O=C(O)CC#CCCl

bond	radicals formed	bond dissociation enthalpy (kJ/mol)
C-Cl	[CH2]C#CCC(=O)O + chlorine atom, [Cl]	294.0
C-C	O=[C]O + [CH2]C#CCCl	330.0
C-H	O=C(O)[CH]C#CCCl + hydrogen atom, [H]	357.5
C-H	O=C(O)CC#C[CH]Cl + hydrogen atom, [H]	365.4
C-O	O=[C]CC#CCCl + hydroxyl radical, [OH]	456.5
O-H	[O]C(=O)CC#CCCl + hydrogen atom, [H]	459.8
C-C	[CH2]C(=O)O + [C]#CCCl	499.4
C-C	[C]#CCC(=O)O + [CH2]Cl	505.3

COC(=O)c1ccnc(C=O)c1

bond	radicals formed	bond dissociation enthalpy (kJ/mol)
C-O	methyl radical, [CH3] + [O]C(=O)c1ccnc(C=O)c1	375.3
C-H	COC(=O)c1ccnc([C]=O)c1 + hydrogen atom, [H]	391.3
C-C	COC(=O)c1c[c]ncc1 + formyl radical, [CH]=O	393.3
C-H	[CH2]OC(=O)c1ccnc(C=O)c1 + hydrogen atom, [H]	416.8
C-O	methoxy radical, C[O] + O=[C]c1ccnc(C=O)c1	427.7
C-C	CO[C]=O + O=Cc1c[c]ccn1	442.4
C-H	COC(=O)c1c[c]nc(C=O)c1 + hydrogen atom, [H]	454.6
C-H	COC(=O)c1[c]cnc(C=O)c1 + hydrogen atom, [H]	482.0
C-H	COC(=O)c1[c]c(C=O)ncc1 + hydrogen atom, [H]	486.5

CC(C)COC(=O)c1cccc(CO)c1

bond	radicals formed	bond dissociation enthalpy (kJ/mol)
C-O	[CH2]c1cccc(C(=O)OCC(C)C)c1 + hydroxyl radical, [OH]	341.2
C-H	CC(C)COC(=O)c1cccc([CH]O)c1 + hydrogen atom, [H]	347.8
C-C	isopropyl radical, C[CH]C + [CH2]OC(=O)c1cccc(CO)c1	369.8
C-C	methyl radical, [CH3] + C[CH]COC(=O)c1cccc(CO)c1	373.3
C-O	[CH2]C(C)C + [O]C(=O)c1cccc(CO)c1	378.2
C-H	C[C](C)COC(=O)c1cccc(CO)c1 + hydrogen atom, [H]	408.0
C-H	CC(C)[CH]OC(=O)c1cccc(CO)c1 + hydrogen atom, [H]	410.5
C-C	CC(C)COC(=O)c1c[c]ccc1 + [CH2]O	415.7
C-O	CC(C)C[O] + O=[C]c1cccc(CO)c1	420.4
C-H	[CH2]C(C)COC(=O)c1cccc(CO)c1 + hydrogen atom, [H]	426.7
O-H	CC(C)COC(=O)c1cccc(C[O])c1 + hydrogen atom, [H]	438.8
C-C	CC(C)CO[C]=O + OCc1c[c]ccc1	449.2
C-H	CC(C)COC(=O)c1c[c]cc(CO)c1 + hydrogen atom, [H]	471.8
C-H	CC(C)COC(=O)c1cc[c]c(CO)c1 + hydrogen atom, [H]	473.9
C-H	CC(C)COC(=O)c1[c]c(CO)ccc1 + hydrogen atom, [H]	475.9
C-H	CC(C)COC(=O)c1[c]ccc(CO)c1 + hydrogen atom, [H]	476.5

CN(C)c1oc(C(F)(F)F)cc1C1CC1

bond	radicals formed	bond dissociation enthalpy (kJ/mol)
C-N	methyl radical, [CH3] + C[N]c1oc(C(F)(F)F)cc1C1CC1	243.0
C-H	[CH2]N(C)c1oc(C(F)(F)F)cc1C1CC1 + hydrogen atom, [H]	386.0
C-H	CN(C)c1oc(C(F)(F)F)cc1[C]1CC1 + hydrogen atom, [H]	408.5
C-N	C[N]C + FC(F)(F)c1cc(C2CC2)[c]o1	438.0
C-H	CN(C)c1oc(C(F)(F)F)cc1C1[CH]C1 + hydrogen atom, [H]	453.4
C-C	CN(C)c1o[c]cc1C1CC1 + F[C](F)F	483.2
C-F	CN(C)c1oc([C](F)F)cc1C1CC1 + fluorine atom, [F]	495.6
C-C	CN(C)c1[c]cc(C(F)(F)F)o1 + [CH]1CC1	496.4
C-H	CN(C)c1oc(C(F)(F)F)[c]c1C1CC1 + hydrogen atom, [H]	504.2